# Isomers, calculated (gas phase, 298.15 K)

## C22H20O2 (±0.04 eV)

isomer	relative enthalpy (eV)
Cc1ccc2c(c1OC(=O)c1cccc3ccccc13)CCCC2	0.000
Cc1cccc(OC(=O)c2cccc(CCc3ccccc3)c2)c1	0.455

## C8H14O3 (±0.02 eV)

isomer	relative enthalpy (eV)
O=C(O)[C@H]1CCCC[C@@H]1CO	0.000
CC(=O)O[C@H]1CCCC[C@@H]1O	0.110
COC(=O)[C@H]1CCCC[C@@H]1O	0.275
CO[C@H]1CCCC[C@@H]1C(=O)O	0.374
CC(=O)O[C@H]1CCC[C@H]1CO	0.378
CC(C)(C)[C@H]1C(=O)OC[C@@H]1O	0.449
CC(C)[C@H]1COC(=O)[C@@H]1CO	0.460
CC[C@H]1C(=O)OC[C@@H]1CCO	0.578
CO[C@H]1CCC[C@@H]1OC(C)=O	0.868
CC[C@H]1COC(=O)[C@@H]1COC	0.987
CC[C@H]1C(=O)OC[C@@H]1COC	0.996
COC(=O)[C@H]1CCC[C@@H]1OC	1.040

## C11H10N2O (±0.01 eV)

isomer	relative enthalpy (eV)
N#Cc1cccc(/C=C/CC(N)=O)c1	0.000
N#Cc1cccc(/C=C\CC(N)=O)c1	0.051